# Bonds broken and formed (calculated, gas phase, 298.15 K, bond dissociation enthalpies in kJ/mol, from a machine-learned potential, ±2 kJ/mol)

C=COCCC(C)=O + CCl -> COCCC(C)=O + C=CCl
Broken: O-C in C=COCCC(C)=O 424.7, C-Cl in CCl 349.7
Formed: O-C in COCCC(C)=O 352.1, C-Cl in C=CCl 396.0
ΔH = 774.4 - 748.1 = 26.3 kJ/mol